Calculated electron affinities of radicals (gas phase, 298.15 K, ±2 kJ/mol)

| radical | anion | electron affinity (kJ/mol) |
| --- | --- | --- |
| COC(=O)[CH]N=CSC | COC(=O)[CH-]N=CSC | 175 |
| [CH2]C(=O)OC(N)C(=O)OCC(N)=O | [CH2-]C(=O)OC(N)C(=O)OCC(N)=O | 269 |
| CC(=O)O[C](N)C(=O)OCC(N)=O | CC(=O)O[C-](N)C(=O)OCC(N)=O | 187 |
| CC(=O)OC(N)C(=O)O[CH]C(N)=O | CC(=O)OC(N)C(=O)O[CH-]C(N)=O | 178 |
| CC(=O)OC(N)C(=O)OCC([NH])=O | CC(=O)OC(N)C(=O)OCC([NH-])=O | 337 |